**Conformers, computed (isolated molecules, atoms numbered as in the SMILES, hydrogens last, ±0.1 kcal/mol)**

CC(=O)N[C@@]12N[C@](C)(C(F)(F)F)C[C@@H]1CCCC[C@@H]2C(C)C

| conformer | shape | relative energy (kcal/mol) |
| --- | --- | --- |
| 1 | C1-C2-N4-C5 -180°; C2-N4-C5-N6 26°; N6-C7-C9-F10 -57°; C18-C19-C20-C21 77°; hydrogen bond N6-H···O3 1.96 Å | 0.00 |
| 2 | C1-C2-N4-C5 -175°; C2-N4-C5-N6 -177°; N6-C7-C9-F10 -59°; C18-C19-C20-C21 -41° | 1.28 |
| 3 | C1-C2-N4-C5 -175°; C2-N4-C5-N6 -174°; N6-C7-C9-F10 -55°; C18-C19-C20-C21 -65° | 1.44 |
| 4 | C1-C2-N4-C5 -176°; C2-N4-C5-N6 -174°; N6-C7-C9-F10 -180°; C18-C19-C20-C21 160° | 3.31 |

CC(=O)N[C@@]12NCC[C@@H]1[C@@H](CCO)CC[C@H](C(F)F)S2

| conformer | shape | relative energy (kcal/mol) |
| --- | --- | --- |
| 1 | C1-C2-N4-C5 176°; C2-N4-C5-N6 46°; C9-C10-C11-C12 -164°; C10-C11-C12-O13 -176°; C11-C12-O13-H36 -63°; hydrogen bond N6-H···O3 2.11 Å | 0.00 |
| 2 | C1-C2-N4-C5 173°; C2-N4-C5-N6 48°; C9-C10-C11-C12 62°; C10-C11-C12-O13 173°; C11-C12-O13-H36 59°; hydrogen bond N6-H···O3 2.12 Å | 0.03 |
| 3 | C1-C2-N4-C5 174°; C2-N4-C5-N6 -153°; C9-C10-C11-C12 68°; C10-C11-C12-O13 -77°; C11-C12-O13-H36 172° | 0.48 |
| 4 | C1-C2-N4-C5 177°; C2-N4-C5-N6 -156°; C9-C10-C11-C12 -157°; C10-C11-C12-O13 -173°; C11-C12-O13-H36 -59° | 2.25 |
| 5 | C1-C2-N4-C5 178°; C2-N4-C5-N6 -156°; C9-C10-C11-C12 58°; C10-C11-C12-O13 68°; C11-C12-O13-H36 -173° | 2.38 |

CC(=O)N[C@@]12NCC[C@@H]1[C@H](CCO)CC[C@H](C(F)F)S2

| conformer | shape | relative energy (kcal/mol) |
| --- | --- | --- |
| 1 | C1-C2-N4-C5 168°; C2-N4-C5-N6 45°; C9-C10-C11-C12 54°; C10-C11-C12-O13 45°; C11-C12-O13-H36 62°; hydrogen bond N6-H···O3 2.03 Å | 0.00 |
| 2 | C1-C2-N4-C5 177°; C2-N4-C5-N6 43°; C9-C10-C11-C12 68°; C10-C11-C12-O13 -75°; C11-C12-O13-H36 -71°; hydrogen bond N6-H···O3 2.03 Å | 0.87 |
| 3 | C1-C2-N4-C5 169°; C2-N4-C5-N6 44°; C9-C10-C11-C12 161°; C10-C11-C12-O13 -67°; C11-C12-O13-H36 69°; hydrogen bond N6-H···O3 2.06 Å | 1.45 |
| 4 | C1-C2-N4-C5 172°; C2-N4-C5-N6 -54°; C9-C10-C11-C12 63°; C10-C11-C12-O13 57°; C11-C12-O13-H36 67°; hydrogen bond N6-H···O3 2.22 Å | 2.29 |
| 5 | C1-C2-N4-C5 -172°; C2-N4-C5-N6 -170°; C9-C10-C11-C12 55°; C10-C11-C12-O13 -84°; C11-C12-O13-H36 -69° | 2.64 |

CC(=O)N[C@@]12O[C@@](S)(/C=N/O)C[C@H]1N[C@H](/N=C/c1cscn1)S2

| conformer | shape | relative energy (kcal/mol) |
| --- | --- | --- |
| 1 | C1-C2-N4-C5 -165°; C2-N4-C5-O6 179°; O6-C7-S8-H28 55°; O6-C7-C9-N10 9°; C9-N10-O11-H30 176°; hydrogen bond N4-H···N10 2.23 Å; hydrogen bond N14-H···O3 1.98 Å | 0.00 |
| 2 | C1-C2-N4-C5 174°; C2-N4-C5-O6 70°; O6-C7-S8-H28 171°; O6-C7-C9-N10 140°; C9-N10-O11-H30 179° | 3.97 |
| 3 | C1-C2-N4-C5 -20°; C2-N4-C5-O6 68°; O6-C7-S8-H28 171°; O6-C7-C9-N10 137°; C9-N10-O11-H30 177° | 4.03 |
| 4 | C1-C2-N4-C5 22°; C2-N4-C5-O6 61°; O6-C7-S8-H28 55°; O6-C7-C9-N10 110°; C9-N10-O11-H30 172° | 4.64 |